# Conformers, computed (isolated molecules, atoms numbered as in the SMILES, hydrogens last, ±0.4 kJ/mol)

## F[C@@]12CCCN[C@H]1CC[C@@H]2C#C/C=N/[C@@]12CCCCS[C@H]1C2

{"conformer": "1", "shape": "C13-N14-C15-C16 -178°; F1 on C2 axial; C10 on C2 equatorial; C8 on C7 equatorial", "energy_above_the_lowest_kj_per_mol": 0.00}
{"conformer": "2", "shape": "C13-N14-C15-C16 -178°; F1 on C2 axial; C10 on C2 equatorial; C8 on C7 equatorial", "energy_above_the_lowest_kj_per_mol": 0.13}
{"conformer": "3", "shape": "C13-N14-C15-C16 122°; F1 on C2 axial; C10 on C2 equatorial; C8 on C7 equatorial", "energy_above_the_lowest_kj_per_mol": 0.92}
{"conformer": "4", "shape": "C13-N14-C15-C16 125°; F1 on C2 axial; C10 on C2 equatorial; C8 on C7 equatorial", "energy_above_the_lowest_kj_per_mol": 2.38}
{"conformer": "5", "shape": "C13-N14-C15-C16 127°; F1 on C2 axial; C10 on C2 equatorial; C8 on C7 equatorial", "energy_above_the_lowest_kj_per_mol": 2.66}

## F[C@@]12CCCN[C@H]1CC[C@@H]2C#C/C=N\[C@]12CCCCS[C@@H]1C2

{"conformer": "1", "shape": "C13-N14-C15-C16 -85°; F1 on C2 axial; C10 on C2 equatorial; C8 on C7 equatorial", "energy_above_the_lowest_kj_per_mol": 0.00}
{"conformer": "2", "shape": "C13-N14-C15-C16 -85°; F1 on C2 axial; C10 on C2 equatorial; C8 on C7 equatorial", "energy_above_the_lowest_kj_per_mol": 0.08}

## F[C@@]12CCN[C@@H]1CNCS2

{"conformer": "1", "shape": "differs in other angles", "energy_above_the_lowest_kj_per_mol": 0.00}
{"conformer": "2", "shape": "F1 on C2 equatorial; C3 on C2 axial; N5 on C6 equatorial", "energy_above_the_lowest_kj_per_mol": 2.36}
{"conformer": "3", "shape": "differs in other angles", "energy_above_the_lowest_kj_per_mol": 6.08}
{"conformer": "4", "shape": "differs in other angles", "energy_above_the_lowest_kj_per_mol": 8.26}
{"conformer": "5", "shape": "F1 on C2 axial; C3 on C2 equatorial; N5 on C6 axial", "energy_above_the_lowest_kj_per_mol": 10.11}

## F[C@@]12CCOC[C@@H]3CSCC[C@@]31CSCC2

{"conformer": "1", "shape": "F1 on C2 axial; C3 on C2 equatorial; C11 on C12 axial; C7 on C12 equatorial; C6 on C7 axial; C13 on C12 axial; C2 on C12 equatorial", "energy_above_the_lowest_kj_per_mol": 0.00}
{"conformer": "2", "shape": "differs in other angles", "energy_above_the_lowest_kj_per_mol": 1.64}
{"conformer": "3", "shape": "differs in other angles", "energy_above_the_lowest_kj_per_mol": 23.72}

## F[C@@]12CCOC[C@@H]3CSCC[C@]31CSCC2

{"conformer": "1", "shape": "F1 on C2 equatorial; C3 on C2 axial; C11 on C12 axial; C7 on C12 equatorial; C6 on C7 equatorial; C13 on C12 axial; C2 on C12 equatorial", "energy_above_the_lowest_kj_per_mol": 0.00}
{"conformer": "2", "shape": "F1 on C2 equatorial; C3 on C2 axial; C11 on C12 axial; C7 on C12 equatorial; C6 on C7 equatorial; C13 on C12 axial; C2 on C12 equatorial", "energy_above_the_lowest_kj_per_mol": 6.64}
{"conformer": "3", "shape": "differs in other angles", "energy_above_the_lowest_kj_per_mol": 21.28}

## F[C@@]12CCOC[C@H]3CSCC[C@@]31CSCC2

{"conformer": "1", "shape": "F1 on C2 axial; C3 on C2 equatorial; C11 on C12 axial; C7 on C12 equatorial; C6 on C7 equatorial; C13 on C12 axial; C2 on C12 equatorial", "energy_above_the_lowest_kj_per_mol": 0.00}
{"conformer": "2", "shape": "differs in other angles", "energy_above_the_lowest_kj_per_mol": 7.59}
{"conformer": "3", "shape": "F1 on C2 axial; C3 on C2 equatorial; C11 on C12 axial; C7 on C12 equatorial; C6 on C7 equatorial; C13 on C12 axial; C2 on C12 equatorial", "energy_above_the_lowest_kj_per_mol": 14.83}
{"conformer": "4", "shape": "differs in other angles", "energy_above_the_lowest_kj_per_mol": 24.74}